# Computed deprotonation enthalpies (gas phase, 298.15 K, from a machine-learned potential, ±1.9 kJ/mol)

## CCCC(=O)CCN

ion formed	atom	deprotonation enthalpy (kJ/mol)
CC[CH-]C(=O)CCN	C	1518.2
CCCC(=O)[CH-]CN	C	1521.3
CCCC(=O)CC[NH-]	N	1622.5

## CCCC(=O)CN=[N+]=[N-]

ion formed	atom	deprotonation enthalpy (kJ/mol)
CCCC(=O)[CH-]N=[N+]=[N-]	C	1468.6
CC[CH-]C(=O)CN=[N+]=[N-]	C	1485.9

## CCCC(=O)COC

ion formed	atom	deprotonation enthalpy (kJ/mol)
CC[CH-]C(=O)COC	C	1518.9
CCCC(=O)[CH-]OC	C	1522.3